**Bonds broken and formed, computed (isolated molecules, 298.15 K, bond dissociation enthalpies in kcal/mol, ±0.5 kcal/mol)**

CCCN=CCSC + Cl (hydrogen chloride) → CSCC=NCC(C)Cl + [H][H] (hydrogen)
Broken: C-H in CCCN=CCSC 99.5, Cl-H in Cl (hydrogen chloride) 103.0
Formed: C-Cl in CSCC=NCC(C)Cl 86.3, H-H in [H][H] (hydrogen) 104.1
ΔH = 202.5 - 190.4 = 12.1 kcal/mol